Vibrations of C=C(C)[C@@H](Cl)CCS, C6H11ClS (calculated, gas phase, harmonic)

Vibrational wavenumbers, cm⁻¹: 44, 59, 109, 168, 183, 201, 231, 241, 328, 389, 458, 504, 534, 653, 693, 734, 783, 863, 890, 929, 978, 1007, 1038, 1053, 1076, 1118, 1196, 1221, 1280, 1311, 1328, 1340, 1394, 1418, 1459, 1474, 1476, 1491, 1505, 1701, 2700, 3029, 3039, 3072, 3085, 3104, 3117, 3129, 3136, 3145, 3235
Zero-point energy: 411 kJ/mol
Entropy at 298.15 K (vibrations below 60 cm^-1 counted as 60): 420.0 J/(mol K)
Rotational constants (GHz): 1.996, 0.802, 0.705